## Conformers of C=C/C=C/C(=O)C(F)F, calculated (gas phase, atoms numbered as in the SMILES, hydrogens last, from a machine-learned potential, ±0.4 kJ/mol)

| conformer | shape | ΔE (kJ/mol) |
| --- | --- | --- |
| 1 | C1-C2-C3-C4 -180°; C3-C4-C5-O6 0°; C4-C5-C7-F8 59° | 0.0 |
| 2 | C1-C2-C3-C4 180°; C3-C4-C5-O6 180°; C4-C5-C7-F8 59° | 1.0 |
| 3 | C1-C2-C3-C4 -179°; C3-C4-C5-O6 180°; C4-C5-C7-F8 -61° | 9.7 |
| 4 | C1-C2-C3-C4 25°; C3-C4-C5-O6 0°; C4-C5-C7-F8 58° | 12.8 |
| 5 | C1-C2-C3-C4 -29°; C3-C4-C5-O6 -179°; C4-C5-C7-F8 60° | 14.1 |